**Reaction thermochemistry (computed, isolated molecules, 298.15 K, ±0.7 kcal/mol)**

{"reaction": "COC(=O)COC(C)=O + chlorine (ClCl) ⇌ CC(=O)OCC(=O)OCCl + hydrogen chloride (Cl)", "type": "chlorination of a saturated carbon", "heat_of_reaction_kcal_per_mol": -26.3}
{"reaction": "COC(=O)COC(C)=O + methane (C) ⇌ ethane (CC) + COC(=O)COC=O", "type": "exchange of groups with methane", "heat_of_reaction_kcal_per_mol": 10.5}
{"reaction": "COc1ccc(COC(C)=O)cc1 + water (O) ⇌ acetic acid (CC(=O)O) + COc1ccc(CO)cc1", "type": "hydrolysis of the C(=O)-O bond", "heat_of_reaction_kcal_per_mol": 4.6}
{"reaction": "COc1ccc(COC(C)=O)cc1 + chlorine (ClCl) ⇌ COc1ccc(COC(C)=O)c(Cl)c1 + hydrogen chloride (Cl)", "type": "chlorination of the aromatic ring", "heat_of_reaction_kcal_per_mol": -29.3}
{"reaction": "CSCOC(C)=O + methane (C) ⇌ ethane (CC) + CSCOC=O", "type": "exchange of groups with methane", "heat_of_reaction_kcal_per_mol": 10.6}
{"reaction": "CSCOC(C)=O + chlorine (ClCl) ⇌ CSCOC(=O)CCl + hydrogen chloride (Cl)", "type": "chlorination of a saturated carbon", "heat_of_reaction_kcal_per_mol": -23.0}
{"reaction": "C#CC(C)OC(C)=O + methane (C) ⇌ C#CC(C)OC=O + ethane (CC)", "type": "exchange of groups with methane", "heat_of_reaction_kcal_per_mol": 10.1}
{"reaction": "C#CC(C)OC(C)=O + chlorine (ClCl) ⇌ C#CC(C)(Cl)OC(C)=O + hydrogen chloride (Cl)", "type": "chlorination of a saturated carbon", "heat_of_reaction_kcal_per_mol": -25.5}
{"reaction": "C#CC(CCC(C)=O)OC(C)=O + hydroxylamine (NO) ⇌ C#CC(CCC(C)=NO)OC(C)=O + water (O)", "type": "oxime formation", "heat_of_reaction_kcal_per_mol": -9.9}
{"reaction": "C#CC(CCC(C)=O)OC(C)=O + water (O) ⇌ C#CC(CCC(C)(O)O)OC(C)=O", "type": "hydration of the carbonyl group", "heat_of_reaction_kcal_per_mol": -3.5}
{"reaction": "C#CC(COC(C)=O)OC(C)=O + methane (C) ⇌ propyne (C#CC) + CC(=O)OCCOC(C)=O", "type": "exchange of groups with methane", "heat_of_reaction_kcal_per_mol": 1.0}
{"reaction": "C#CC(COC(C)=O)OC(C)=O + hydrogen ([H][H]) ⇌ C=CC(COC(C)=O)OC(C)=O", "type": "hydrogenation of the C#C bond to C=C", "heat_of_reaction_kcal_per_mol": -43.2}
{"reaction": "C#CC(Cc1ccccc1)OC(C)=O + chlorine (ClCl) ⇌ C#CC(Cl)(Cc1ccccc1)OC(C)=O + hydrogen chloride (Cl)", "type": "chlorination of a saturated carbon", "heat_of_reaction_kcal_per_mol": -25.2}
{"reaction": "C#CC(Cc1ccccc1)OC(C)=O + chlorine (ClCl) ⇌ C#CC(Cc1ccccc1Cl)OC(C)=O + hydrogen chloride (Cl)", "type": "chlorination of the aromatic ring", "heat_of_reaction_kcal_per_mol": -30.1}
{"reaction": "C#CC(Cc1cccs1)OC(C)=O + methane (C) ⇌ propyne (C#CC) + CC(=O)OCCc1cccs1", "type": "exchange of groups with methane", "heat_of_reaction_kcal_per_mol": 1.3}
{"reaction": "C#CC(Cc1cccs1)OC(C)=O + water (O) ⇌ C#CC(O)Cc1cccs1 + acetic acid (CC(=O)O)", "type": "hydrolysis of the C(=O)-O bond", "heat_of_reaction_kcal_per_mol": 2.1}
{"reaction": "C#CCC(CCCl)OC(C)=O ⇌ C#CCC(C=C)OC(C)=O + hydrogen chloride (Cl)", "type": "loss of hydrogen chloride", "heat_of_reaction_kcal_per_mol": 16.8}
{"reaction": "C#CCC(CCCl)OC(C)=O + water (O) ⇌ C#CCC(CCO)OC(C)=O + hydrogen chloride (Cl)", "type": "exchange of chlorine for hydroxyl", "heat_of_reaction_kcal_per_mol": 4.2}
{"reaction": "C#CCC(CN(C)C)OC(C)=O + methane (C) ⇌ acetylene (C#C) + CCC(CN(C)C)OC(C)=O", "type": "exchange of groups with methane", "heat_of_reaction_kcal_per_mol": 6.2}
{"reaction": "C#CCC(CN(C)C)OC(C)=O + chlorine (ClCl) ⇌ C#CCC(CN(C)CCl)OC(C)=O + hydrogen chloride (Cl)", "type": "chlorination of a saturated carbon", "heat_of_reaction_kcal_per_mol": -34.9}
{"reaction": "C#CCC([SiH3])OC(C)=O + chlorine (ClCl) ⇌ C#CCC([SiH3])(Cl)OC(C)=O + hydrogen chloride (Cl)", "type": "chlorination of a saturated carbon", "heat_of_reaction_kcal_per_mol": -30.5}
{"reaction": "C#CCC([SiH3])OC(C)=O + water (O) ⇌ C#CCC(O)[SiH3] + acetic acid (CC(=O)O)", "type": "hydrolysis of the C(=O)-O bond", "heat_of_reaction_kcal_per_mol": 3.2}
{"reaction": "C#CCCC(CC)OC(C)=O + water (O) ⇌ C#CCCC(O)CC + acetic acid (CC(=O)O)", "type": "hydrolysis of the C(=O)-O bond", "heat_of_reaction_kcal_per_mol": 3.5}
{"reaction": "C#CCCC(CC)OC(C)=O + methane (C) ⇌ acetylene (C#C) + CCCC(CC)OC(C)=O", "type": "exchange of groups with methane", "heat_of_reaction_kcal_per_mol": 7.2}